## Torsional profiles of C1COC([C@@H]2CO2)=N1 (calculated, isolated molecules, the rest relaxed at each angle, atoms numbered as in the SMILES, hydrogens last, ±0.1 kcal/mol)

O3-C4-C5-C6 angle (degrees): torsional energy (kcal/mol)
0: 0.7
30: 0.0
60: 1.5
90: 3.4
120: 3.0
150: 1.7
180: 1.2
210: 1.5
240: 1.9
270: 3.0
300: 4.1
330: 3.2